Calculated deprotonation enthalpies (gas phase, 298.15 K, machine-learned potential, ±2 kJ/mol)

CS(=O)CC(=O)C(O)S:

ion formed: atom, deprotonation enthalpy (kJ/mol)
CS(=O)CC(=O)C(O)[S-]: S, 1379
CS(=O)[CH-]C(=O)C(O)S: C, 1399
CS(=O)CC(=O)[C-](O)S: C, 1427
[CH2-]S(=O)CC(=O)C(O)S: C, 1483

CSC(O)C(C)=O:

[CH2-]C(=O)C(O)SC: C, 1475
CS[C-](O)C(C)=O: C, 1483

CSCC(=O)C(O)CCl:

CS[CH-]C(=O)C(O)CCl: C, 1441
CSCC(=O)C([O-])CCl: O, 1493

C[Si](C)(C)CC(=O)C(O)c1ccc(F)cc1:

C[Si](C)(C)[CH-]C(=O)C(O)c1ccc(F)cc1: C, 1439
C[Si](C)(C)CC(=O)[C-](O)c1ccc(F)cc1: C, 1454

Cc1ccc(CC(=O)C(O)C(=O)O)cc1:

Cc1ccc(CC(=O)C(O)C(=O)[O-])cc1: O, 1373
Cc1ccc(CC(=O)[C-](O)C(=O)O)cc1: C, 1398
Cc1ccc([CH-]C(=O)C(O)C(=O)O)cc1: C, 1419

Cc1ccc(CC(=O)C(O)[SiH3])cc1:

Cc1ccc([CH-]C(=O)C(O)[SiH3])cc1: C, 1422
Cc1ccc(CC(=O)[C-](O)[SiH3])cc1: C, 1447

N#CC(O)C(=O)CCF:

N#C[C-](O)C(=O)CCF: C, 1381
N#CC(O)C(=O)[CH-]CF: C, 1395
N#CC([O-])C(=O)CCF: O, 1430

N#CC(O)C(=O)CO:

N#C[C-](O)C(=O)CO: C, 1361
N#CC(O)C(=O)[CH-]O: C, 1411
N#CC([O-])C(=O)CO: O, 1427